**Electron affinities of radicals (computed, isolated molecules, 298.15 K, ±2 kJ/mol)**

| radical | anion | electron affinity (kJ/mol) |
| --- | --- | --- |
| COC(=O)c1ccc([NH])s1 | COC(=O)c1ccc([NH-])s1 | 212 |